Computed enthalpies of isomers (gas phase, 298.15 K, ±0.01 eV)

C8H15O2PS

isomer	relative enthalpy (eV)
C=C[C@@H](O/C=C\P(C)C)[S@@](C)=O	0.063
C=C[C@@H](O/C=C/P(C)C)[S@](C)=O	0.012
C=C[C@@H](O/C=C\P(C)C)[S@](C)=O	0.022
C=C[C@@H](O/C=C/P(C)C)[S@@](C)=O	0.000

C12H15O2P

isomer	relative enthalpy (eV)
C=C[C@@H](C(=O)O)[P@](C)c1ccccc1C	0.000
C=C[C@@H](C(=O)O)[P@@](C)c1ccccc1C	0.040

C11H12N4O2S2

isomer	relative enthalpy (eV)
c1cc2onnc2c(O[C@@H]2N[C@@H]3SCC[C@H]3CS2)n1	0.111
c1cc2onnc2c(O[C@@H]2N[C@H]3SCC[C@@H]3CS2)n1	0.020
c1cc2onnc2c(O[C@@H]2N[C@@H]3SCC[C@@H]3CS2)n1	0.050
c1cc2onnc2c(O[C@@H]2N[C@H]3SCC[C@H]3CS2)n1	0.000

C8H13NO

isomer	relative enthalpy (eV)
CC#C/C=C\[C@@H](O)N(C)C	0.000
CC#C/C=C/[C@@H](O)N(C)C	0.016